# Bond strengths (calculated, gas phase, 298.15 K, from a machine-learned potential, ±0.6 kcal/mol)

## CC(C)(C)c1cc(C(=O)Nc2cnco2)no1

{"bond": "C-C", "radicals_formed": "[CH3] + C[C](C)c1cc(C(=O)Nc2cnco2)no1", "bond_dissociation_enthalpy_kcal_per_mol": 75.1}
{"bond": "C-N", "radicals_formed": "CC(C)(C)c1cc([C]=O)no1 + [NH]c1cnco1", "bond_dissociation_enthalpy_kcal_per_mol": 78.6}
{"bond": "N-H", "radicals_formed": "CC(C)(C)c1cc(C(=O)[N]c2cnco2)no1 + [H]", "bond_dissociation_enthalpy_kcal_per_mol": 92.5}
{"bond": "C-H", "radicals_formed": "[CH2]C(C)(C)c1cc(C(=O)Nc2cnco2)no1 + [H]", "bond_dissociation_enthalpy_kcal_per_mol": 103.1}
{"bond": "C-C", "radicals_formed": "CC(C)(C)c1c[c]no1 + O=[C]Nc1cnco1", "bond_dissociation_enthalpy_kcal_per_mol": 108.7}
{"bond": "C-C", "radicals_formed": "C[C](C)C + O=C(Nc1cnco1)c1c[c]on1", "bond_dissociation_enthalpy_kcal_per_mol": 111.2}
{"bond": "C-H", "radicals_formed": "CC(C)(C)c1cc(C(=O)Nc2cn[c]o2)no1 + [H]", "bond_dissociation_enthalpy_kcal_per_mol": 119.3}
{"bond": "C-H", "radicals_formed": "CC(C)(C)c1cc(C(=O)Nc2[c]nco2)no1 + [H]", "bond_dissociation_enthalpy_kcal_per_mol": 121.4}
{"bond": "C-N", "radicals_formed": "CC(C)(C)c1cc(C([NH])=O)no1 + [c]1cnco1", "bond_dissociation_enthalpy_kcal_per_mol": 122.2}
{"bond": "C-H", "radicals_formed": "CC(C)(C)c1[c]c(C(=O)Nc2cnco2)no1 + [H]", "bond_dissociation_enthalpy_kcal_per_mol": 122.9}

## CC(C)(C)c1csc(CO)n1

{"bond": "C-C", "radicals_formed": "[CH3] + C[C](C)c1csc(CO)n1", "bond_dissociation_enthalpy_kcal_per_mol": 76.5}
{"bond": "C-H", "radicals_formed": "CC(C)(C)c1csc([CH]O)n1 + [H]", "bond_dissociation_enthalpy_kcal_per_mol": 79.4}
{"bond": "C-O", "radicals_formed": "[CH2]c1nc(C(C)(C)C)cs1 + [OH]", "bond_dissociation_enthalpy_kcal_per_mol": 80.9}
{"bond": "C-C", "radicals_formed": "CC(C)(C)c1cs[c]n1 + [CH2]O", "bond_dissociation_enthalpy_kcal_per_mol": 100.1}
{"bond": "C-H", "radicals_formed": "[CH2]C(C)(C)c1csc(CO)n1 + [H]", "bond_dissociation_enthalpy_kcal_per_mol": 102.8}
{"bond": "C-C", "radicals_formed": "C[C](C)C + OCc1n[c]cs1", "bond_dissociation_enthalpy_kcal_per_mol": 104.7}
{"bond": "O-H", "radicals_formed": "CC(C)(C)c1csc(C[O])n1 + [H]", "bond_dissociation_enthalpy_kcal_per_mol": 106.1}
{"bond": "C-H", "radicals_formed": "CC(C)(C)c1[c]sc(CO)n1 + [H]", "bond_dissociation_enthalpy_kcal_per_mol": 118.2}